**Computed enthalpies of isomers (gas phase, 298.15 K)**

C12H15NO (±1 kJ/mol)

isomer,relative enthalpy (kJ/mol)
COc1ccc(/C(=C/N)C2CC2)cc1,0
COc1ccc(/C(=C\N)C2CC2)cc1,3

C12H18N4O2 (±1.2 kJ/mol)

isomer,relative enthalpy (kJ/mol)
CC(=O)N(C)[C@]1(C#N)CC[C@H]2CCN[C@@]21/C=N\O,70
CC(=O)N(C)[C@]1(C#N)CC[C@H]2CCN[C@@]21/C=N/O,63
CC(=O)N(C)[C@]1(C#N)CC[C@H]2CCN[C@]21/C=N\O,20
CC(=O)N(C)[C@]1(C#N)CC[C@H]2CCN[C@]21/C=N/O,0

C10H9ClF2O (±3 kJ/mol)

isomer,relative enthalpy (kJ/mol)
O/C(=C\c1ccc(Cl)cc1)CC(F)F,0
FC(F)CO/C=C/c1ccc(Cl)cc1,65
O[C@H](/C=C/C(F)F)c1ccc(Cl)cc1,42
C=C(CC(F)F)c1ccc(O)c(Cl)c1,6

C7H10N8S (±1.1 kJ/mol)

isomer,relative enthalpy (kJ/mol)
CN(c1nnc[nH]1)[C@H](N)/N=C/c1ncsn1,0
CN(c1nnc[nH]1)[C@H](N)/N=C\c1ncsn1,12

C10H19NO2 (±1 kJ/mol)

isomer,relative enthalpy (kJ/mol)
C1CO[C@H]2CCCNCC[C@@H]2OC1,0
C1CO[C@@H]2CCCNCC[C@@H]2OC1,5

C7H13NO3 (±0.9 kJ/mol)

isomer,relative enthalpy (kJ/mol)
CC(C)(C)/C(CC(=O)O)=N/O,0
CC(C)(C)/C(CC(=O)O)=N\O,14

C9H13N7O5 (±1.3 kJ/mol)

isomer,relative enthalpy (kJ/mol)
O=C(O)[C@H]1CCN[C@@](O)(/N=N/Cc2nnnn2C(=O)O)C1,0
O=C(O)[C@H]1CCN[C@](O)(/N=N/Cc2nnnn2C(=O)O)C1,11

C9H13NO4 (±3 kJ/mol)

isomer,relative enthalpy (kJ/mol)
CC(=O)C/C=N\OC(=O)CCC(C)=O,252
COC(=O)[C@H]1CC[C@H](NC(C)=O)C1=O,56
CC(=O)N[C@H]1CC[C@H](OC(C)=O)C1=O,44
O=C(O)C/C=N\OC(=O)CC1CCC1,280
CN(C)COC(=O)OCc1ccco1,209
C[C@H](CCC(=O)O)OC(=O)CCC#N,35
O=C(O)CCC(=O)O/N=C/C1CCC1,271
CC(=O)N[C@H]1CC[C@H](CC(=O)O)C1=O,0